Conformers, computed (isolated molecules, atoms numbered as in the SMILES, hydrogens last, ±0.1 kcal/mol)

**C[C@@H]([C@@H]1CC[C@H]2CCCO[C@@H]21)N(C(=O)c1ccc[nH]1)c1cn[nH]c1**

conformer	shape	ΔE (kcal/mol)
1	C1-C2-C3-C4 57°; C1-C2-N12-C13 152°; C2-N12-C13-O14 1°; N12-C13-C15-C16 5°; C2-N12-C20-C21 88°; C5 on C6 equatorial; C3 on C11 equatorial	0.00
2	C1-C2-C3-C4 58°; C1-C2-N12-C13 150°; C2-N12-C13-O14 1°; N12-C13-C15-C16 -3°; C2-N12-C20-C21 -93°; C5 on C6 equatorial; C3 on C11 equatorial	0.02
3	C1-C2-C3-C4 56°; C1-C2-N12-C13 -41°; C2-N12-C13-O14 -7°; N12-C13-C15-C16 -9°; C2-N12-C20-C21 -75°; C5 on C6 equatorial; C3 on C11 equatorial	1.82
4	C1-C2-C3-C4 53°; C1-C2-N12-C13 138°; C2-N12-C13-O14 -178°; N12-C13-C15-C16 15°; C2-N12-C20-C21 73°; C5 on C6 equatorial; C3 on C11 equatorial	2.88
5	C1-C2-C3-C4 -172°; C1-C2-N12-C13 123°; C2-N12-C13-O14 15°; N12-C13-C15-C16 -161°; C2-N12-C20-C21 62°; C5 on C6 equatorial; C3 on C11 equatorial	5.88

**C[C@@H]([C@H]1CC[C@@H]2CCCO[C@@H]21)N(C(=O)c1ccc[nH]1)c1cn[nH]c1**

conformer	shape	ΔE (kcal/mol)
1	C1-C2-C3-C4 174°; C1-C2-N12-C13 126°; C2-N12-C13-O14 -1°; N12-C13-C15-C16 0°; C2-N12-C20-C21 94°; C5 on C6 axial; C3 on C11 equatorial	0.00
2	C1-C2-C3-C4 173°; C1-C2-N12-C13 127°; C2-N12-C13-O14 -2°; N12-C13-C15-C16 -6°; C2-N12-C20-C21 -84°; C5 on C6 axial; C3 on C11 equatorial	0.23
3	C1-C2-C3-C4 168°; C1-C2-N12-C13 -72°; C2-N12-C13-O14 0°; N12-C13-C15-C16 6°; C2-N12-C20-C21 84°; C5 on C6 axial; C3 on C11 equatorial	2.34
4	C1-C2-C3-C4 173°; C1-C2-N12-C13 129°; C2-N12-C13-O14 3°; N12-C13-C15-C16 -166°; C2-N12-C20-C21 81°; C5 on C6 axial; C3 on C11 equatorial	3.97
5	C1-C2-C3-C4 174°; C1-C2-N12-C13 111°; C2-N12-C13-O14 -3°; N12-C13-C15-C16 166°; C2-N12-C20-C21 -77°; C5 on C6 axial; C3 on C11 equatorial	4.15

**C[C@@H]([C@H]1CC[C@@H]2CCCO[C@H]21)N(C(=O)c1ccc[nH]1)c1cn[nH]c1**

conformer	shape	ΔE (kcal/mol)
1	C1-C2-C3-C4 160°; C1-C2-N12-C13 137°; C2-N12-C13-O14 -2°; N12-C13-C15-C16 -1°; C2-N12-C20-C21 95°; C5 on C6 equatorial; C3 on C11 equatorial	0.00
2	C1-C2-C3-C4 -72°; C1-C2-N12-C13 156°; C2-N12-C13-O14 2°; N12-C13-C15-C16 -1°; C2-N12-C20-C21 92°; C5 on C6 equatorial; C3 on C11 equatorial	2.56
3	C1-C2-C3-C4 163°; C1-C2-N12-C13 104°; C2-N12-C13-O14 169°; N12-C13-C15-C16 -15°; C2-N12-C20-C21 20°; C5 on C6 equatorial; C3 on C11 equatorial	3.33
4	C1-C2-C3-C4 161°; C1-C2-N12-C13 141°; C2-N12-C13-O14 1°; N12-C13-C15-C16 -169°; C2-N12-C20-C21 87°; C5 on C6 equatorial; C3 on C11 equatorial	3.72
5	C1-C2-C3-C4 167°; C1-C2-N12-C13 128°; C2-N12-C13-O14 0°; N12-C13-C15-C16 -6°; C2-N12-C20-C21 -85°	6.09

**CC(=O)ON1C[C@@H](Cl)CC1=O**

conformer	shape	ΔE (kcal/mol)
1	C1-C2-O4-N5 172°; C2-O4-N5-C6 80°	0.00
2	C1-C2-O4-N5 172°; C2-O4-N5-C6 80°	1.16
3	C1-C2-O4-N5 173°; C2-O4-N5-C6 93°	1.43
4	C1-C2-O4-N5 -175°; C2-O4-N5-C6 -111°	2.46
5	C1-C2-O4-N5 -1°; C2-O4-N5-C6 -131°	3.63

**CC(=O)NC(O)(O)C[Si](C)(C)C**

conformer	shape	ΔE (kcal/mol)
1	C1-C2-N4-C5 -179°; C2-N4-C5-O6 61°; N4-C5-O6-H17 -56°; N4-C5-O7-H18 57°; N4-C5-C8-Si9 -179°; hydrogen bond O6-H···O3 2.12 Å; hydrogen bond O7-H···O3 2.13 Å	0.00
2	C1-C2-N4-C5 170°; C2-N4-C5-O6 166°; N4-C5-O6-H17 -81°; N4-C5-O7-H18 -47°; N4-C5-C8-Si9 169°; hydrogen bond O7-H···O3 1.86 Å	0.56
3	C1-C2-N4-C5 171°; C2-N4-C5-O6 52°; N4-C5-O6-H17 -50°; N4-C5-O7-H18 -84°; N4-C5-C8-Si9 -61°; hydrogen bond O6-H···O3 1.92 Å	0.99
4	C1-C2-N4-C5 170°; C2-N4-C5-O6 44°; N4-C5-O6-H17 -46°; N4-C5-O7-H18 164°; N4-C5-C8-Si9 -62°; hydrogen bond O6-H···O3 1.83 Å	1.78

**O=C(O)[C@@]1(C(=O)Oc2cnncn2)[C@H](CF)CCN1/C=N\O**

conformer	shape	ΔE (kcal/mol)
1	O1-C2-O3-H23 -174°; O1-C2-C4-C5 155°; C2-C4-C5-O6 37°; C4-C5-O7-C8 -177°; C5-O7-C8-C9 -108°; hydrogen bond O3-H···O6 1.76 Å	0.00
2	O1-C2-O3-H23 -174°; O1-C2-C4-C5 158°; C2-C4-C5-O6 33°; C4-C5-O7-C8 175°; C5-O7-C8-C9 129°; hydrogen bond O3-H···O6 1.75 Å	1.29
3	O1-C2-O3-H23 1°; O1-C2-C4-C5 -114°; C2-C4-C5-O6 25°; C4-C5-O7-C8 -177°; C5-O7-C8-C9 94°	1.80
4	O1-C2-O3-H23 2°; O1-C2-C4-C5 -128°; C2-C4-C5-O6 -135°; C4-C5-O7-C8 174°; C5-O7-C8-C9 -45°	1.91
5	O1-C2-O3-H23 4°; O1-C2-C4-C5 -49°; C2-C4-C5-O6 -156°; C4-C5-O7-C8 177°; C5-O7-C8-C9 -58°	2.22